Bracelet cut from copper, Cu52, calculated:

Root-mean-square spreads of the atoms along three axes (Å): as cut 5.1 × 4.5 × 1.1, relaxed 2.8 × 2.4 × 1.8

Energy released: 29.1 eV, error not measured

As cut (Å):
Cu (-8.96, -1.78, 0.02); Cu (-8.94, -0.03, -1.77); Cu (-9.01, 1.80, -0.04); Cu (-7.19, -3.58, 0.00); Cu (-7.20, -1.80, -1.79); Cu (-7.18, 0.02, 0.03); Cu (-7.19, 1.78, -1.80); Cu (-7.21, 3.59, -0.02); Cu (-7.17, 5.37, -1.75); Cu (-5.39, -5.42, 0.01); Cu (-5.38, -3.59, -1.84); Cu (-5.38, -1.76, -0.03); Cu (-5.36, 3.60, -1.80); Cu (-5.38, 5.38, 0.01); Cu (-5.42, 7.18, -1.82); Cu (-3.57, -7.20, 0.04); Cu (-3.58, -5.36, -1.81); Cu (-3.59, -3.61, -0.01); Cu (-3.60, 5.39, -1.81); Cu (-3.61, 7.18, -0.03); Cu (-1.81, -7.21, -1.78); Cu (-1.83, -5.39, 0.02); Cu (-1.76, 5.39, -0.00); Cu (-1.80, 7.19, -1.77); Cu (-1.80, 8.94, -0.01); Cu (-0.00, -7.18, 0.05); Cu (0.04, -5.38, -1.82); Cu (-0.03, 7.19, -0.04); Cu (1.81, -5.36, -0.00); Cu (1.79, -3.60, -1.80); Cu (1.79, 5.36, -0.01); Cu (1.80, 7.22, -1.81); Cu (3.60, -5.41, -1.79); Cu (3.63, -3.57, 0.02); Cu (3.57, -1.77, -1.76); Cu (3.60, 0.03, -0.00); Cu (3.61, 1.78, -1.83); Cu (3.59, 3.58, -0.02); Cu (3.57, 5.36, -1.79); Cu (3.60, 7.17, 0.03); Cu (5.38, -3.60, -1.78); Cu (5.40, -1.81, 0.02); Cu (5.41, -0.00, -1.76); Cu (5.40, 0.03, 1.78); Cu (5.40, 1.82, -3.63); Cu (5.36, 1.80, 0.06); Cu (5.40, 3.63, -1.82); Cu (5.36, 5.39, 0.02); Cu (7.20, -1.78, -1.80); Cu (7.22, 0.02, 0.01); Cu (7.19, 1.81, -1.81); Cu (7.18, 1.82, 1.81)

Relaxed (Å):
Cu (-5.18, -0.10, -0.16); Cu (-6.55, 1.82, -0.63); Cu (-5.80, 1.62, 1.72); Cu (-2.84, 0.33, -0.77); Cu (-4.67, 1.27, -2.16); Cu (-3.67, 0.49, 1.67); Cu (-4.33, 2.34, 0.04); Cu (-3.55, 2.96, 2.22); Cu (-2.78, 4.33, 0.22); Cu (-3.93, -1.14, -2.24); Cu (-2.47, 1.07, -3.27); Cu (-2.69, 2.81, -1.64); Cu (-1.90, 2.00, 0.76); Cu (-1.00, 3.96, 1.86); Cu (-0.81, 5.81, 0.15); Cu (-2.48, -3.04, -1.58); Cu (-1.53, -1.04, -2.79); Cu (-1.06, -1.47, -0.43); Cu (-0.51, 3.49, -0.54); Cu (1.17, 4.59, 0.79); Cu (-1.94, -2.99, -4.01); Cu (-3.31, -1.69, 0.41); Cu (0.69, 2.18, 1.13); Cu (-1.39, 5.03, -2.10); Cu (0.31, 4.85, -3.92); Cu (-0.14, -3.16, -2.36); Cu (0.40, -1.69, -4.23); Cu (1.37, 4.19, -1.84); Cu (-0.58, -3.88, -0.01); Cu (1.23, -2.39, -0.45); Cu (-0.71, 1.14, -1.35); Cu (-0.71, 2.92, -3.05); Cu (1.69, -4.51, -1.27); Cu (1.72, -3.98, 1.20); Cu (2.33, -2.43, -2.66); Cu (0.12, -2.11, 1.73); Cu (0.78, -0.68, -2.09); Cu (-1.34, -0.16, 1.61); Cu (-0.01, 0.74, -3.84); Cu (1.52, 2.66, -3.85); Cu (3.54, -2.95, -0.33); Cu (2.53, -1.53, 1.48); Cu (2.92, -0.65, -1.00); Cu (1.00, 0.12, 2.61); Cu (2.56, 0.39, -3.31); Cu (0.77, -0.07, 0.28); Cu (1.67, 1.65, -1.42); Cu (3.46, 2.89, -2.48); Cu (4.67, -0.74, 0.58); Cu (2.87, 0.92, 1.08); Cu (4.26, 1.30, -0.89); Cu (2.87, 3.15, -0.05)